# Conformers (computed, gas phase, atoms numbered as in the SMILES, hydrogens last, ±0.1 kcal/mol)

## C#C/C(=C/S)C1CC1

conformer: shape, energy above the lowest (kcal/mol)
1: C3-C4-S5-H11 6°; C2-C3-C6-C7 106°, 0.00
2: C3-C4-S5-H11 -179°; C2-C3-C6-C7 116°, 0.25
3: C3-C4-S5-H11 0°; C2-C3-C6-C7 -144°, 4.71

## C#C/C(=C/c1cccs1)C1CC1

1: C3-C4-C5-C6 -32°; C2-C3-C10-C11 20°, 0.00
2: C3-C4-C5-C6 -30°; C2-C3-C10-C11 15°, 0.02

## C#C/C=C(/C#CC)C1CC1

1: C3-C4-C8-C9 -132°, 0.00
2: C3-C4-C8-C9 -36°, 0.33

## C#C/C=C(/C(=O)OC)C1CC1

1: C3-C4-C5-O6 1°; C4-C5-O7-C8 180°; C3-C4-C9-C10 -143°, 0.00
2: C3-C4-C5-O6 -178°; C4-C5-O7-C8 180°; C3-C4-C9-C10 37°, 0.39
3: C3-C4-C5-O6 9°; C4-C5-O7-C8 179°; C3-C4-C9-C10 -39°, 0.51
4: C3-C4-C5-O6 -172°; C4-C5-O7-C8 -179°; C3-C4-C9-C10 -112°, 0.75
5: C3-C4-C5-O6 0°; C4-C5-O7-C8 180°; C3-C4-C9-C10 36°, 0.82

## C#C/C=C(\C(=O)OC)C1CC1

1: C3-C4-C5-O6 -157°; C4-C5-O7-C8 -178°; C3-C4-C9-C10 -22°, 0.00
2: C3-C4-C5-O6 146°; C4-C5-O7-C8 178°; C3-C4-C9-C10 22°, 0.04
3: C3-C4-C5-O6 -21°; C4-C5-O7-C8 180°; C3-C4-C9-C10 97°, 0.21
4: C3-C4-C5-O6 -173°; C4-C5-O7-C8 -179°; C3-C4-C9-C10 35°, 0.32
5: C3-C4-C5-O6 -16°; C4-C5-O7-C8 -179°; C3-C4-C9-C10 -51°, 1.06